Computed tautomeric equilibria (isolated molecules, 298.15 K, ±0.03 eV):

| tautomer A | tautomer B | ΔH (A to B) (eV) | ΔG (A to B) (eV) | B at equilibrium (%) |
| --- | --- | --- | --- | --- |
| C=C(O)Nc1ccc2ccc(OC(=C)O)cc2n1 | CC(=O)Nc1ccc2ccc(OC(C)=O)cc2n1 | -1.930 | -1.993 | >99 |
| C=C(O)Oc1ccc2ccc(NC(C)=O)nc2c1 | CC(=O)Nc1ccc2ccc(OC(C)=O)cc2n1 | -1.057 | -1.080 | >99 |
| CC(=O)N=c1ccc2ccc(OC(C)=O)cc2[nH]1 | CC(=O)Nc1ccc2ccc(OC(C)=O)cc2n1 | -0.512 | -0.518 | >99 |
| C=C(O)N=c1ccc2ccc(OC(C)=O)cc2[nH]1 | CC(=O)Nc1ccc2ccc(OC(C)=O)cc2n1 | -1.236 | -1.275 | >99 |
| C=C(O)N=c1ccc2ccc(S)cc2[nH]1 | CC(=O)Nc1ccc2ccc(S)cc2n1 | -1.280 | -1.302 | >99 |
| CC(O)=Nc1ccc2c(n1)CC(=S)C=C2 | CC(=O)Nc1ccc2ccc(S)cc2n1 | -0.962 | -0.996 | >99 |
| CC(=O)N=C1C=CC2=CCC(=S)CC2=N1 | CC(=O)Nc1ccc2ccc(S)cc2n1 | -2.127 | -2.128 | >99 |
| C=C(O)Nc1ccc2ccc(=S)cc-2[nH]1 | CC(=O)Nc1ccc2ccc(S)cc2n1 | -1.890 | -1.935 | >99 |
| C=C(O)Oc1ccc2ccc(Br)nc2c1 | CC(=O)Oc1ccc2ccc(Br)nc2c1 | -1.069 | -1.091 | >99 |
| C=C(O)Oc1ccc2ccc(C(=O)O)cc2n1 | CC(=O)Oc1ccc2ccc(C(=O)O)cc2n1 | -0.858 | -0.904 | >99 |
| C=C(O)Oc1ccc2ccc(C(=O)O)nc2c1 | CC(=O)Oc1ccc2ccc(C(=O)O)nc2c1 | -1.090 | -1.119 | >99 |
| C=C(O)Oc1ccc2ccc(C(C)=O)cc2n1 | CC(=O)Oc1ccc2ccc(C(C)=O)cc2n1 | -0.863 | -0.908 | >99 |
| C=C(O)Oc1ccc2ccc(C(=C)O)cc2n1 | CC(=O)Oc1ccc2ccc(C(C)=O)cc2n1 | -1.393 | -1.454 | >99 |
| C=C(O)c1ccc2ccc(OC(C)=O)nc2c1 | CC(=O)Oc1ccc2ccc(C(C)=O)cc2n1 | -0.538 | -0.552 | >99 |